Calculated effects of one substituent (isolated molecules, 298.15 K, from a machine-learned potential, ±0.5 kcal/mol)

Addition of bromine to the C=C bond with BrBr

| substituent | molecule | product | reaction enthalpy (kcal/mol) |
| --- | --- | --- | --- |
| propynyl | C=COCC#CC | CC#CCOC(Br)CBr | -29.2 |
| carbamoyl | C=COCC(N)=O | NC(=O)COC(Br)CBr | -27.9 |
| methylthio | C=COCSC | CSCOC(Br)CBr | -27.9 |
| mercapto | C=COCS | SCOC(Br)CBr | -27.8 |
| 2-oxopropyl | C=COCCC(C)=O | CC(=O)CCOC(Br)CBr | -28.0 |

Bond dissociation enthalpy

| substituent | molecule | product | bond dissociation enthalpy (kcal/mol) |
| --- | --- | --- | --- |
| difluoromethyl | O=CN(CCC(=O)O)CC(F)F | O=CN([CH]CC(=O)O)CC(F)F + [H] | 95.8 |
| chloro | O=CN(CCl)CCC(=O)O | O=CN([CH]CC(=O)O)CCl + [H] | 98.8 |
| trifluoromethyl | O=CN(CCC(=O)O)CC(F)(F)F | O=CN([CH]CC(=O)O)CC(F)(F)F + [H] | 95.0 |
| 4-chlorophenyl | O=CN(CCC(=O)O)Cc1ccc(Cl)cc1 | O=CN([CH]CC(=O)O)Cc1ccc(Cl)cc1 + [H] | 96.5 |
| H | CN(C=O)CCC(=O)O | CN([CH]CC(=O)O)C=O + [H] | 95.5 |

Proton affinity

| substituent | molecule | product | proton affinity (kcal/mol) |
| --- | --- | --- | --- |
| carbamoyl | CSN1CCN(C(N)=O)CC1 | CS[NH+]1CCN(C(N)=O)CC1 | 220.0 |
| methyl | CSN1CCN(C)CC1 | CS[NH+]1CCN(C)CC1 | 223.0 |
| dimethylamino | CSN1CCN(N(C)C)CC1 | CS[NH+]1CCN(N(C)C)CC1 | 222.1 |
| phenyl | CSN1CCN(c2ccccc2)CC1 | CS[NH+]1CCN(c2ccccc2)CC1 | 220.9 |
| trifluoromethyl | CSN1CCN(C(F)(F)F)CC1 | CS[NH+]1CCN(C(F)(F)F)CC1 | 212.9 |